## Computed bond dissociation enthalpies (gas phase, 298.15 K, some bonds left out, ±0.5 kcal/mol)

### CC(C)(C)C(CCCO)N=O

bond	radicals formed	bond dissociation enthalpy (kcal/mol)
O-H	CC(C)(C)C(CCC[O])N=O + [H]	104.9
C-H	[CH2]C(C)(C)C(CCCO)N=O + [H]	101.9
C-H	CC(C)(C)C(C[CH]CO)N=O + [H]	98.8
C-H	CC(C)(C)C(CC[CH]O)N=O + [H]	95.0
C-O	[CH2]CCC(N=O)C(C)(C)C + [OH]	94.5
C-C	[CH2]CC(N=O)C(C)(C)C + [CH2]O	87.0
C-H	CC(C)(C)[C](CCCO)N=O + [H]	66.4
C-C	CC(C)(C)[CH]N=O + [CH2]CCO	59.1
C-C	C[C](C)C + O=N[CH]CCCO	56.6
C-N	CC(C)(C)[CH]CCCO + [N]=O	40.4

### CC(C)(C)C(CCO)N=O

bond	radicals formed	bond dissociation enthalpy (kcal/mol)
O-H	CC(C)(C)C(CC[O])N=O + [H]	105.4
C-H	[CH2]C(C)(C)C(CCO)N=O + [H]	102.5
C-H	CC(C)(C)C(C[CH]O)N=O + [H]	95.4
C-O	[CH2]CC(N=O)C(C)(C)C + [OH]	94.7
C-H	CC(C)(C)[C](CCO)N=O + [H]	66.8
C-C	CC(C)(C)[CH]N=O + [CH2]CO	59.2
C-C	C[C](C)C + O=N[CH]CCO	55.5
C-N	CC(C)(C)[CH]CCO + [N]=O	39.8

### CC(C)(C)C(COC(F)(F)F)N=O

bond	radicals formed	bond dissociation enthalpy (kcal/mol)
C-F	CC(C)(C)C(CO[C](F)F)N=O + [F]	128.2
C-O	CC(C)(C)C(C[O])N=O + F[C](F)F	105.1
C-H	[CH2]C(C)(C)C(COC(F)(F)F)N=O + [H]	101.8
C-H	CC(C)(C)[C](COC(F)(F)F)N=O + [H]	69.3
C-C	CC(C)(C)[CH]N=O + [CH2]OC(F)(F)F	58.2
C-C	C[C](C)C + O=N[CH]COC(F)(F)F	57.5
C-N	CC(C)(C)[CH]COC(F)(F)F + [N]=O	38.2

### CC(C)(C)CC(CCO)N=O

bond	radicals formed	bond dissociation enthalpy (kcal/mol)
O-H	CC(C)(C)CC(CC[O])N=O + [H]	105.3
C-H	[CH2]C(C)(C)CC(CCO)N=O + [H]	100.8
C-H	CC(C)(C)[CH]C(CCO)N=O + [H]	95.9
C-O	[CH2]CC(CC(C)(C)C)N=O + [OH]	94.2
C-H	CC(C)(C)CC(C[CH]O)N=O + [H]	93.0
C-C	[CH3] + C[C](C)CC(CCO)N=O	85.6
C-H	CC(C)(C)C[C](CCO)N=O + [H]	67.0
C-C	[CH2]C(C)(C)C + O=N[CH]CCO	58.0
C-C	CC(C)(C)C[CH]N=O + [CH2]CO	57.2
C-N	CC(C)(C)C[CH]CCO + [N]=O	38.4

### CC(C)C(CO)N=O

bond	radicals formed	bond dissociation enthalpy (kcal/mol)
O-H	CC(C)C(C[O])N=O + [H]	106.4
C-H	[CH2]C(C)C(CO)N=O + [H]	101.7
C-H	CC(C)C([CH]O)N=O + [H]	92.0
C-O	[CH2]C(N=O)C(C)C + [OH]	91.4
C-H	CC(C)[C](CO)N=O + [H]	67.9
C-C	C[CH]C + O=N[CH]CO	58.1
C-C	CC(C)[CH]N=O + [CH2]O	56.5
C-N	CC(C)[CH]CO + [N]=O	40.3

### CC(C)CC(CF)N=O

bond	radicals formed	bond dissociation enthalpy (kcal/mol)
C-H	[CH2]C(C)CC(CF)N=O + [H]	102.0
C-H	CC(C)[CH]C(CF)N=O + [H]	98.2
C-H	CC(C)CC([CH]F)N=O + [H]	97.7
C-H	C[C](C)CC(CF)N=O + [H]	97.2
C-C	[CH3] + C[CH]CC(CF)N=O	88.4
C-H	CC(C)C[C](CF)N=O + [H]	68.8
C-C	[CH2]C(C)C + O=N[CH]CF	61.1
C-C	CC(C)C[CH]N=O + [CH2]F	60.6
C-N	CC(C)C[CH]CF + [N]=O	39.3

### CC(C)N=O

bond	radicals formed	bond dissociation enthalpy (kcal/mol)
C-H	C[C](C)N=O + [H]	67.6
C-C	[CH3] + C[CH]N=O	59.8
C-N	C[CH]C + [N]=O	40.3

### CC(CC#N)N=O

bond	radicals formed	bond dissociation enthalpy (kcal/mol)
C-H	C[C](CC#N)N=O + [H]	69.6
C-C	[CH3] + N#CC[CH]N=O	62.5
C-C	C[CH]N=O + [CH2]C#N	51.9
C-N	C[CH]CC#N + [N]=O	40.0